Reaction thermochemistry (calculated, isolated molecules, 298.15 K, machine-learned potential, ±0.7 kcal/mol)

| reaction | type | ΔH (kcal/mol) |
| --- | --- | --- |
| C#Cc1cccnc1 (3-ethynylpyridine) + ClCl (chlorine) -> C#Cc1cncc(Cl)c1 + Cl (hydrogen chloride) | chlorination of the aromatic ring | -28.0 |
| C#Cc1cccnc1-c1ccncc1 + O[N+](=O)[O-] (nitric acid) -> C#Cc1c([N+](=O)[O-])ccnc1-c1ccncc1 + O (water) | nitration of the aromatic ring with nitric acid | -22.7 |
| C#Cc1cccnc1B(O)O + ClCl (chlorine) -> C#Cc1c(Cl)ccnc1B(O)O + Cl (hydrogen chloride) | chlorination of the aromatic ring | -27.2 |
| C#Cc1cccnc1C#N + O[N+](=O)[O-] (nitric acid) -> C#Cc1c([N+](=O)[O-])ccnc1C#N + O (water) | nitration of the aromatic ring with nitric acid | -21.4 |
| C#Cc1cccnc1C(=O)O + CN (methylamine) -> C#Cc1cccnc1C(=O)NC + O (water) | condensation of the acid with methylamine | -9.0 |
| C#Cc1cccnc1C(=O)OO + [H][H] (hydrogen) -> C#Cc1cccnc1C(=O)O + O (water) | reduction of the hydroperoxide with hydrogen | -82.1 |
| C#Cc1cccnc1Cc1ccccc1 + ClCl (chlorine) -> C#Cc1cccnc1Cc1ccccc1Cl + Cl (hydrogen chloride) | chlorination of the aromatic ring | -29.5 |
| C#Cc1cccnc1N + ClCl (chlorine) -> C#Cc1c(Cl)ccnc1N + Cl (hydrogen chloride) | chlorination of the aromatic ring | -28.7 |